# Conformers of C=C[C@H](O/C=C/CN)OC(F)(F)F, computed (isolated molecules, atoms numbered as in the SMILES, hydrogens last, machine-learned potential, ±0.1 kcal/mol)

conformer	shape	energy above the lowest (kcal/mol)
1	C1-C2-C3-O4 134°; C2-C3-O4-C5 -58°; C3-O4-C5-C6 176°; C5-C6-C7-N8 121°; C6-C7-N8-H22 177°	0.00
2	C1-C2-C3-O4 -128°; C2-C3-O4-C5 170°; C3-O4-C5-C6 -162°; C5-C6-C7-N8 -121°; C6-C7-N8-H22 64°	0.22
3	C1-C2-C3-O4 -8°; C2-C3-O4-C5 168°; C3-O4-C5-C6 178°; C5-C6-C7-N8 -120°; C6-C7-N8-H22 -177°	0.34
4	C1-C2-C3-O4 -126°; C2-C3-O4-C5 171°; C3-O4-C5-C6 -159°; C5-C6-C7-N8 -116°; C6-C7-N8-H22 53°	0.35
5	C1-C2-C3-O4 -129°; C2-C3-O4-C5 172°; C3-O4-C5-C6 169°; C5-C6-C7-N8 1°; C6-C7-N8-H22 -61°	0.71